Computed reaction enthalpies from bond strengths (isolated molecules, 298.15 K, bond dissociation enthalpies in kcal/mol, ±0.5 kcal/mol)

O=P(O)(O)OCCCO + S (hydrogen sulfide) → OCCS + COP(=O)(O)O (methyl phosphate)
Broken: C-C in O=P(O)(O)OCCCO 95.6, S-H in S (hydrogen sulfide) 90.9
Formed: C-S in OCCS 76.5, C-H in COP(=O)(O)O (methyl phosphate) 100.1
ΔH = 186.5 - 176.6 = 9.9 kcal/mol

COP(=O)(O)OCC=O + S (hydrogen sulfide) → CS (methanethiol) + O=CCOP(=O)(O)O
Broken: C-O in COP(=O)(O)OCC=O 93.6, S-H in S (hydrogen sulfide) 90.9
Formed: C-S in CS (methanethiol) 74.4, O-H in O=CCOP(=O)(O)O 117.5
ΔH = 184.5 - 191.9 = -7.4 kcal/mol